## Calculated isomers (isolated molecules, 298.15 K)

### C11H9N3O3 (±0.3 kcal/mol)

| isomer | relative enthalpy (kcal/mol) |
| --- | --- |
| N#Cc1ccc(/C=N/OC(=O)CC(N)=O)cc1 | 0.0 |
| N#Cc1ccc(/C=N\OC(=O)CC(N)=O)cc1 | 3.2 |

### C15H22N2O (±0.8 kcal/mol)

| isomer | relative enthalpy (kcal/mol) |
| --- | --- |
| NC(=O)[C@H]1CC[C@](N)(CCc2ccccc2)CC1 | 0.0 |
| O=C(Nc1cc2c([nH]1)CCC2)C1CCCCCC1 | 19.2 |
| c1ccc(C[C@@H]2CC[C@H]3OCNC[C@@H]3NC2)cc1 | 35.2 |
| CCO[C@@H]1C[C@@]2(NCc3ccccn3)CCC[C@@H]12 | 52.1 |
| Cc1ccccc1[C@@H](C)[C@@H]1CNCC[C@H]1/C=N/O | 58.4 |

### C2H5BBrCl (±0.2 kcal/mol)

| isomer | relative enthalpy (kcal/mol) |
| --- | --- |
| ClCCBBr | 0.0 |
| ClCBCBr | 21.3 |

### C9H19O3PS (±0.2 kcal/mol)

| isomer | relative enthalpy (kcal/mol) |
| --- | --- |
| COP(=O)(OC)[C@@H]1CCC[C@H](SC)C1 | 0.0 |
| COP(=O)(OC)[C@@H]1CCC[C@@H](SC)C1 | 0.0 |